# Geometry and vibrations (calculated, gas phase, Å, at the energy minimum)

## C=Cc1cccc(C(=O)Nc2cnns2)c1C(N)=O, C12H10N4O2S

29
C12H10N4O2S
S 3.60 1.68 2.64
C 3.57 2.79 0.41
C 0.34 -0.16 -1.38
H -3.85 -1.45 0.11
N 4.87 2.69 2.20
H 1.50 -1.23 -2.66
C -1.92 -0.89 -0.62
C -3.08 -2.17 -2.41
N 4.71 3.19 1.02
H 0.55 -2.20 -1.57
O 0.65 0.95 -1.79
C 0.93 0.50 1.57
O 1.34 0.20 2.68
C 2.80 1.93 1.16
C -2.87 -1.09 0.38
H -3.56 -2.83 -1.69
H -1.77 -0.60 -2.79
H 3.34 3.16 -0.58
C -0.37 -0.05 1.06
C -0.67 -0.36 -0.28
H -3.31 -0.98 2.48
C -1.32 -0.31 2.04
C -2.57 -0.81 1.71
H -1.06 -0.09 3.07
N 1.60 1.38 0.78
H -3.30 -2.34 -3.45
N 0.85 -1.30 -1.89
C -2.25 -1.20 -2.03
H 1.23 1.60 -0.15

Vibrational wavenumbers, cm⁻¹: 32, 40, 47, 72, 86, 106, 117, 166, 167, 187, 223, 239, 296, 323, 331, 350, 360, 387, 415, 446, 517, 548, 557, 582, 600, 616, 637, 647, 669, 712, 718, 746, 762, 764, 789, 794, 836, 842, 845, 895, 945, 952, 961, 1009, 1019, 1050, 1094, 1109, 1130, 1148, 1173, 1196, 1246, 1284, 1306, 1311, 1326, 1336, 1351, 1389, 1450, 1484, 1495, 1524, 1605, 1618, 1627, 1635, 1678, 1712, 1730, 3152, 3164, 3191, 3205, 3218, 3238, 3247, 3450, 3593, 3736
Zero-point energy: 554 kJ/mol
Entropy at 298.15 K (vibrations below 60 cm^-1 counted as 60): 552.2 J/(mol K)
Rotational constants (GHz): 0.826, 0.193, 0.164

## Clc1cccc(/C=C/Cc2ccccc2)c1, C15H13Cl

29
C15H13Cl
H 0.42 -0.13 5.18
C -0.40 -3.15 -2.55
H -0.30 -3.45 -4.69
H 0.77 3.04 0.28
H -1.83 0.41 4.29
H -0.22 1.87 -1.71
C 1.33 1.37 2.28
C -0.11 1.40 -0.74
H 2.44 0.48 3.89
H -0.97 2.96 0.41
C -1.06 1.33 2.50
C -0.06 2.35 0.43
C -0.04 0.07 -0.65
C 0.32 0.37 4.23
H -0.45 -2.55 -0.49
H 0.30 0.56 -3.35
C 0.07 1.68 1.77
C -0.09 -0.87 -1.78
Cl 0.22 -0.88 -5.76
C 0.08 -0.47 -3.10
C 1.46 0.71 3.50
C -0.32 -2.23 -1.52
H -2.04 1.56 2.11
C -0.94 0.68 3.73
H -0.59 -4.19 -2.33
H 2.21 1.63 1.72
C 0.00 -1.40 -4.12
H 0.04 -0.39 0.33
C -0.24 -2.75 -3.87

Vibrational wavenumbers, cm⁻¹: 14, 29, 45, 78, 96, 149, 193, 198, 272, 292, 335, 401, 410, 411, 434, 443, 504, 558, 579, 629, 658, 692, 710, 719, 770, 773, 817, 820, 860, 898, 916, 922, 944, 956, 987, 990, 998, 1004, 1005, 1015, 1022, 1051, 1099, 1104, 1117, 1172, 1183, 1198, 1203, 1228, 1238, 1272, 1315, 1334, 1336, 1346, 1362, 1380, 1461, 1482, 1488, 1511, 1534, 1616, 1633, 1642, 1655, 1706, 3023, 3058, 3148, 3156, 3170, 3171, 3181, 3186, 3195, 3199, 3205, 3208, 3218
Zero-point energy: 612 kJ/mol
Entropy at 298.15 K (vibrations below 60 cm^-1 counted as 60): 496.4 J/(mol K)
Rotational constants (GHz): 1.222, 0.180, 0.166

## Clc1cccc(/C=C\Cc2ccccc2)c1, C15H13Cl

29
C15H13Cl
H 0.54 0.04 0.77
H 0.36 -0.57 -1.53
C -0.10 -2.02 0.78
Cl 3.11 0.06 1.92
H -0.45 5.07 -0.27
H -2.64 3.95 -0.59
C 1.46 -3.56 1.80
H 1.64 3.78 -0.59
C -1.77 2.05 -1.09
C 0.63 1.96 -1.08
H 3.32 -2.71 2.49
C 0.68 3.31 -0.73
C 2.37 -2.53 2.02
C -1.72 3.40 -0.73
H -0.88 -0.21 -2.72
C -0.60 1.32 -1.27
H -2.73 1.57 -1.22
C -0.49 4.03 -0.55
H -2.23 -2.36 0.52
H -0.46 -4.12 1.02
H -2.67 -0.91 -1.25
C -1.40 -1.78 0.13
C -0.64 -0.14 -1.66
H 1.71 -4.57 2.10
C -1.65 -0.96 -0.90
C 2.01 -1.24 1.63
H 1.55 1.40 -1.21
C 0.79 -0.97 1.02
C 0.24 -3.31 1.19

Vibrational wavenumbers, cm⁻¹: 10, 28, 40, 90, 100, 179, 195, 217, 288, 331, 378, 407, 410, 422, 460, 466, 482, 532, 616, 627, 662, 693, 706, 713, 746, 750, 807, 841, 858, 886, 911, 921, 928, 962, 987, 992, 998, 1005, 1015, 1019, 1032, 1051, 1101, 1105, 1122, 1172, 1183, 1198, 1204, 1225, 1227, 1273, 1303, 1309, 1337, 1341, 1368, 1438, 1453, 1486, 1491, 1513, 1533, 1613, 1632, 1642, 1652, 1691, 3031, 3090, 3145, 3166, 3167, 3176, 3182, 3188, 3196, 3199, 3208, 3211, 3217
Zero-point energy: 613 kJ/mol
Entropy at 298.15 K (vibrations below 60 cm^-1 counted as 60): 488.5 J/(mol K)
Rotational constants (GHz): 0.734, 0.317, 0.234

## C[C@H](O[C@]12CCC[C@@]1(/N=N/c1ccc(F)[nH]1)C2)C(N)=O, C13H17FN4O2

37
C13H17FN4O2
H 2.33 0.77 -1.78
H -3.67 1.49 -0.23
N -0.18 -3.26 -0.69
C 0.99 1.10 1.42
C 1.05 -2.79 -1.11
O -3.06 0.71 2.98
C 0.75 2.83 -0.48
H 2.65 -3.73 -2.24
H -3.97 2.49 1.21
C -1.99 1.68 1.08
H -0.88 -2.71 -0.23
C 2.44 1.08 -0.74
C 0.24 1.59 0.22
C -2.35 0.52 2.01
H -1.51 2.44 1.71
H 0.51 3.75 0.05
C 0.81 -4.93 -1.81
C 1.29 0.51 0.05
H 0.47 0.45 2.10
C 2.27 2.60 -0.60
H -1.14 -0.75 0.95
H 0.97 -5.89 -2.25
C -0.31 -4.53 -1.12
H -3.00 3.13 -0.14
H 0.28 2.86 -1.46
C -3.24 2.24 0.44
C 1.68 -3.80 -1.80
F -1.42 -5.19 -0.85
H -2.00 -1.44 2.30
H 3.41 0.72 -0.40
N -1.87 -0.69 1.65
O -1.10 1.26 0.05
H 2.77 2.95 0.30
N 1.54 -1.52 -0.87
H 2.69 3.14 -1.44
N 0.80 -0.81 -0.14
H 1.75 1.74 1.87

Vibrational wavenumbers, cm⁻¹: 23, 31, 36, 51, 78, 99, 132, 138, 173, 213, 231, 234, 257, 260, 267, 309, 341, 370, 386, 413, 429, 436, 455, 487, 525, 527, 543, 581, 605, 616, 628, 662, 677, 691, 716, 746, 757, 774, 808, 826, 858, 866, 901, 909, 926, 947, 957, 976, 1000, 1018, 1027, 1051, 1054, 1062, 1091, 1105, 1136, 1140, 1157, 1196, 1204, 1235, 1244, 1255, 1272, 1289, 1322, 1326, 1339, 1344, 1357, 1381, 1387, 1397, 1408, 1436, 1480, 1494, 1496, 1497, 1500, 1501, 1505, 1523, 1550, 1622, 1636, 1763, 3046, 3052, 3057, 3058, 3065, 3094, 3106, 3121, 3134, 3146, 3152, 3244, 3266, 3284, 3505, 3673, 3684
Zero-point energy: 786 kJ/mol
Entropy at 298.15 K (vibrations below 60 cm^-1 counted as 60): 578.3 J/(mol K)
Rotational constants (GHz): 0.450, 0.226, 0.164

## C[C@H](O[C@@]12CCC[C@]1(/N=N/c1ccc(F)[nH]1)C2)C(N)=O, C13H17FN4O2

37
C13H17FN4O2
H -2.11 -1.76 0.26
C 1.11 -1.86 -1.87
C -0.45 1.93 0.07
H 0.55 -3.58 -3.09
H -2.16 3.02 0.81
N 2.05 -0.86 -2.05
C -2.06 0.38 2.23
C 2.16 -2.22 -3.84
H -1.47 -2.87 1.47
H -3.54 -1.23 2.15
C 1.16 -2.71 -2.96
H 2.04 1.73 0.63
H -0.67 3.97 0.72
C 0.29 -0.63 2.51
C 2.66 -1.09 -3.23
O 0.02 1.49 1.35
N 0.28 -1.93 -0.77
H -1.55 3.57 -0.77
H 1.34 -0.41 2.45
H -1.04 1.15 -0.40
H -2.62 0.89 1.45
O 0.55 2.63 -1.98
H -2.22 0.92 3.17
H 2.17 -0.07 -1.43
F 3.60 -0.25 -3.64
H -2.24 -1.50 3.30
C -0.60 0.34 1.83
H 2.75 2.35 -0.83
C 0.74 2.20 -0.86
H 2.48 -2.62 -4.78
C -2.47 -1.10 2.31
H -0.03 -1.13 3.42
C -1.26 3.21 0.21
C -1.63 -1.82 1.24
N 1.97 1.93 -0.35
C -0.35 -1.03 1.19
N 0.54 -1.04 0.09

Vibrational wavenumbers, cm⁻¹: 27, 40, 50, 66, 80, 109, 117, 139, 184, 210, 225, 233, 248, 264, 272, 307, 338, 389, 412, 422, 433, 448, 471, 505, 528, 550, 572, 591, 597, 616, 620, 634, 659, 690, 732, 736, 752, 777, 806, 829, 852, 861, 892, 909, 919, 948, 966, 979, 1011, 1018, 1029, 1049, 1054, 1061, 1092, 1104, 1120, 1138, 1141, 1192, 1216, 1245, 1248, 1258, 1266, 1293, 1318, 1328, 1340, 1345, 1356, 1385, 1387, 1389, 1409, 1437, 1479, 1488, 1495, 1498, 1501, 1505, 1508, 1523, 1552, 1599, 1632, 1773, 3044, 3052, 3054, 3055, 3065, 3095, 3102, 3121, 3134, 3145, 3153, 3242, 3264, 3283, 3550, 3576, 3710
Zero-point energy: 786 kJ/mol
Entropy at 298.15 K (vibrations below 60 cm^-1 counted as 60): 574.0 J/(mol K)
Rotational constants (GHz): 0.517, 0.256, 0.193